Calculated positions (Å) and forces (eV/Å, ±0.009), distorted molecules. Atoms in the order of the SMILES, hydrogens last

**Nc1ccc(/C=C/C(=O)Cc2ccncc2)cc1**

Energy above the relaxed shape: 0.52 eV

{"atoms": ["N", "C", "C", "C", "C", "C", "C", "C", "O", "C", "C", "C", "C", "N", "C", "C", "C", "C", "H", "H", "H", "H", "H", "H", "H", "H", "H", "H", "H", "H", "H", "H"],
 "positions": [[1.77, -4.84, 2.27], [1.44, -3.55, 1.86], [2.41, -2.55, 1.8], [2.08, -1.26, 1.45], [0.75, -0.91, 1.15], [0.35, 0.44, 0.77], [1.15, 1.49, 0.55], [0.59, 2.72, 0.15], [1.46, 3.71, -0.11], [-0.82, 3.05, -0.05], [-1.36, 2.38, -1.29], [-2.55, 1.67, -1.28], [-3.0, 1.07, -2.46], [-2.34, 1.13, -3.62], [-1.2, 1.82, -3.62], [-0.67, 2.46, -2.5], [-0.21, -1.91, 1.22], [0.11, -3.22, 1.57], [1.14, -5.56, 1.98], [2.73, -5.09, 2.13], [3.44, -2.79, 2.04], [2.85, -0.5, 1.42], [-0.72, 0.56, 0.63], [2.22, 1.42, 0.65], [-0.95, 4.13, -0.13], [-1.38, 2.7, 0.82], [-3.13, 1.58, -0.37], [-3.93, 0.52, -2.46], [-0.68, 1.87, -4.57], [0.26, 3.0, -2.58], [-1.24, -1.67, 0.99], [-0.65, -3.98, 1.62]],
 "forces": [[-0.04, 0.06, -0.02], [0.0, -0.05, 0.01], [0.06, 0.0, 0.01], [0.0, 0.0, 0.0], [-0.04, 0.08, -0.03], [0.02, -0.63, 0.17], [-0.3, -1.15, 0.34], [5.01, 5.73, -1.42], [-3.26, -3.69, 0.95], [-1.12, -0.48, 0.15], [-0.22, -0.06, -0.13], [0.01, 0.0, 0.02], [-0.02, -0.01, -0.02], [0.01, 0.01, 0.0], [-0.05, -0.01, 0.02], [0.06, 0.03, 0.0], [-0.03, -0.09, 0.01], [0.0, 0.07, -0.01], [0.0, 0.0, 0.0], [0.02, -0.01, 0.0], [-0.03, 0.01, 0.0], [0.01, 0.0, 0.0], [0.0, 0.0, 0.0], [-0.09, 0.22, -0.07], [0.27, -0.06, 0.04], [-0.29, 0.04, -0.05], [0.0, 0.0, -0.01], [0.01, 0.01, 0.0], [0.0, 0.01, 0.0], [0.0, 0.0, 0.03], [0.0, 0.0, 0.01], [-0.02, -0.02, 0.0]]}

**COC(=O)/C=C\[C@@H](N)O**

Energy above the relaxed shape: 0.45 eV

{"atoms": ["C", "O", "C", "O", "C", "C", "C", "N", "O", "H", "H", "H", "H", "H", "H", "H", "H", "H"],
 "positions": [[2.26, -0.2, -2.57], [0.92, -0.56, -2.22], [0.58, -0.29, -0.95], [1.29, 0.18, -0.23], [-0.8, -0.71, -0.67], [-1.47, -0.35, 0.44], [-0.95, 0.54, 1.54], [-2.06, 0.92, 2.37], [0.04, -0.12, 2.31], [2.37, -0.5, -3.61], [2.4, 0.87, -2.46], [2.97, -0.73, -1.94], [-1.27, -1.33, -1.41], [-2.48, -0.71, 0.56], [-0.53, 1.45, 1.11], [-1.73, 1.55, 3.09], [-2.42, 0.1, 2.85], [0.82, -0.16, 1.73]],
 "forces": [[-0.18, -0.03, 0.06], [-0.02, -0.31, -0.95], [-5.9, -3.84, -5.73], [6.47, 4.39, 6.81], [-0.44, -0.19, -0.14], [0.04, -0.03, -0.1], [-0.08, -0.01, -0.02], [0.03, 0.01, 0.03], [0.11, 0.01, -0.04], [0.02, 0.01, 0.01], [0.03, 0.03, -0.02], [0.04, -0.02, -0.01], [-0.06, -0.02, 0.02], [-0.01, 0.0, 0.01], [0.0, 0.03, 0.01], [-0.01, -0.01, -0.01], [0.0, 0.01, -0.02], [-0.04, -0.03, 0.08]]}

**Clc1ccc(/C=C/[C@@H]2C[C@@H]2c2cccs2)cc1**

Energy above the relaxed shape: 6.58 eV

{"atoms": ["Cl", "C", "C", "C", "C", "C", "C", "C", "C", "C", "C", "C", "C", "C", "S", "C", "C", "H", "H", "H", "H", "H", "H", "H", "H", "H", "H", "H", "H", "H"],
 "positions": [[-0.7, 1.01, 6.17], [-0.64, 0.31, 4.64], [-0.14, 0.97, 3.66], [-0.25, 0.53, 2.23], [-0.8, -0.73, 2.11], [-0.77, -1.43, 0.68], [0.06, -1.18, -0.42], [-0.05, -1.71, -1.84], [1.11, -1.74, -2.6], [-0.02, -0.91, -2.87], [0.35, 0.64, -2.82], [1.5, 1.33, -2.91], [1.4, 2.71, -2.74], [-0.05, 3.08, -2.46], [-1.1, 1.65, -2.4], [-1.19, -1.42, 3.05], [-1.2, -1.11, 4.33], [0.23, 2.06, 3.74], [0.24, 1.0, 1.34], [-1.33, -2.33, 0.51], [0.72, -0.19, -0.37], [-0.59, -2.53, -1.8], [1.42, -2.63, -3.22], [2.01, -1.35, -2.17], [-0.64, -1.18, -3.85], [2.39, 0.95, -2.99], [2.07, 3.6, -2.81], [-0.64, 4.04, -2.18], [-1.77, -2.37, 2.97], [-1.67, -1.52, 5.29]],
 "forces": [[-0.13, 0.03, 1.14], [-2.62, -5.92, 1.9], [2.29, 5.29, -7.37], [0.93, -0.19, 2.34], [4.61, 4.98, -12.82], [2.04, 1.04, -1.21], [-0.35, 3.42, 2.15], [-0.56, -2.11, 10.88], [5.15, -3.09, -2.48], [-0.36, 8.01, -10.36], [-4.13, -2.29, 0.93], [-3.14, 2.24, 0.43], [-5.4, 3.55, 1.1], [1.22, -0.48, 0.17], [3.34, 0.5, -0.86], [-6.04, -9.45, 7.77], [0.83, 5.51, 6.17], [-0.46, -1.92, 0.4], [-0.72, -0.06, 1.29], [-0.86, -0.42, 0.57], [-1.16, -2.24, -0.04], [-2.94, -3.7, -0.41], [-0.96, 0.91, 0.52], [0.21, 0.74, 0.18], [1.26, 0.7, 2.33], [4.56, -2.57, -0.8], [-0.11, -1.52, 0.02], [1.83, -1.43, -0.73], [0.95, 0.58, -0.99], [0.73, -0.13, -2.2]]}

**CP(C)CC=C=CS**

Energy above the relaxed shape: 2.38 eV

{"atoms": ["C", "P", "C", "C", "C", "C", "C", "S", "H", "H", "H", "H", "H", "H", "H", "H", "H", "H", "H"],
 "positions": [[-1.92, 2.22, -0.17], [-0.83, 0.95, -0.95], [-1.44, -0.73, -0.54], [0.64, 1.17, 0.16], [1.65, 0.17, -0.29], [2.01, -0.93, 0.4], [2.37, -1.94, 0.92], [1.64, -3.66, 0.6], [-1.76, 3.23, -0.35], [-2.08, 1.79, 0.79], [-2.86, 2.09, -0.64], [-2.4, -0.7, -1.11], [-0.67, -1.41, -0.75], [-1.7, -0.73, 0.44], [0.15, 0.96, 1.29], [1.04, 2.18, 0.18], [2.35, 0.54, -1.15], [3.07, -2.01, 1.91], [0.89, -3.3, -0.46]],
 "forces": [[-0.59, -3.01, -0.87], [1.27, 1.74, -1.77], [-1.52, 2.87, -1.65], [-2.09, -1.24, 2.78], [2.61, -0.19, 0.29], [-2.99, 9.31, -5.5], [3.39, -9.57, 6.82], [0.53, 1.36, 0.04], [1.22, 1.4, 0.4], [-0.06, 0.76, 1.69], [-1.23, -0.38, -0.64], [0.92, -1.0, 0.04], [0.54, -1.11, -0.71], [-0.64, -0.48, 3.08], [1.73, 0.32, -2.66], [-0.2, 0.02, -0.27], [-1.48, -0.98, 1.52], [-1.59, 0.18, -2.75], [0.16, 0.0, 0.18]]}

**C(=C(/c1ccco1)C1CC1)/c1cccs1**

Energy above the relaxed shape: 5.34 eV

{"atoms": ["C", "C", "C", "C", "C", "C", "O", "C", "C", "C", "C", "C", "C", "C", "S", "H", "H", "H", "H", "H", "H", "H", "H", "H", "H", "H", "H"],
 "positions": [[-0.04, -0.29, -1.38], [0.26, 0.64, -0.59], [0.71, 0.77, 0.96], [0.67, 1.61, 2.01], [1.24, 0.88, 3.12], [1.48, -0.28, 2.7], [1.26, -0.53, 1.38], [0.39, 2.05, -1.06], [-0.47, 2.33, -2.29], [-0.93, 2.91, -0.94], [-0.28, -1.83, -0.91], [-0.81, -2.27, 0.26], [-0.91, -3.7, 0.28], [-0.6, -4.26, -0.81], [-0.05, -3.01, -2.13], [-0.12, -0.27, -2.34], [0.21, 2.55, 1.75], [1.42, 1.3, 3.89], [2.03, -0.97, 3.1], [1.19, 2.62, -1.18], [-1.15, 1.74, -2.79], [0.04, 3.08, -3.01], [-0.72, 4.03, -0.71], [-1.78, 2.48, -0.5], [-1.1, -1.62, 1.13], [-1.48, -4.32, 1.08], [-0.58, -5.32, -1.19]],
 "forces": [[-1.15, -8.68, 4.3], [3.41, 7.16, 6.48], [-0.41, -5.3, -3.1], [-0.43, -0.23, -2.04], [-4.14, 0.82, -8.65], [-0.04, -2.12, -3.67], [-1.25, 3.21, 0.45], [-6.7, -2.31, -1.99], [1.7, 3.97, 0.22], [3.28, 2.18, -0.94], [0.16, 4.08, -1.04], [-0.15, 0.36, 1.24], [-3.09, 0.94, 5.2], [2.28, -2.76, -7.32], [-0.57, -1.92, 2.43], [-0.52, 1.01, -5.61], [0.21, 0.44, 1.09], [2.42, 4.86, 10.48], [2.71, -4.07, 2.64], [4.07, 1.85, 0.49], [-0.82, -1.61, -0.52], [-1.06, -1.12, 1.19], [-0.69, -2.16, -0.5], [-0.89, -0.59, 0.61], [0.43, -0.61, -1.07], [1.42, 1.33, -1.13], [-0.18, 1.27, 0.78]]}

**NC[C@@H]1CC[C@H](c2ccncc2)C1=O**

Energy above the relaxed shape: 0.17 eV

{"atoms": ["N", "C", "C", "C", "C", "C", "C", "C", "C", "N", "C", "C", "C", "O", "H", "H", "H", "H", "H", "H", "H", "H", "H", "H", "H", "H", "H", "H"],
 "positions": [[1.76, 1.8, -0.63], [2.27, 1.58, 0.72], [1.55, 0.4, 1.36], [1.72, -0.96, 0.69], [0.47, -1.74, 1.08], [-0.67, -0.71, 1.05], [-1.4, -0.56, -0.26], [-2.58, 0.18, -0.31], [-3.23, 0.34, -1.52], [-2.8, -0.17, -2.67], [-1.67, -0.87, -2.62], [-0.94, -1.09, -1.46], [0.04, 0.61, 1.37], [-0.51, 1.67, 1.57], [0.87, 2.28, -0.58], [2.39, 2.4, -1.15], [2.17, 2.45, 1.37], [3.34, 1.34, 0.65], [1.85, 0.33, 2.42], [1.76, -0.8, -0.39], [2.64, -1.46, 0.99], [0.27, -2.6, 0.45], [0.58, -2.11, 2.1], [-1.41, -0.88, 1.83], [-3.02, 0.68, 0.68], [-4.15, 0.91, -1.57], [-1.32, -1.28, -3.56], [-0.03, -1.67, -1.51]],
 "forces": [[-0.01, -0.01, 0.01], [0.0, 0.0, 0.02], [-0.01, 0.01, 0.0], [0.03, -0.01, -0.02], [-0.03, -0.01, 0.0], [0.0, 0.0, 0.02], [-0.02, 0.04, 0.11], [-0.95, 1.08, 2.18], [-0.09, 0.08, 0.07], [0.01, -0.01, 0.0], [0.03, -0.03, 0.0], [-0.02, 0.01, -0.03], [-0.01, -0.01, -0.01], [0.01, 0.01, 0.01], [0.0, 0.0, 0.0], [0.01, 0.01, -0.01], [0.0, -0.01, -0.01], [0.01, 0.0, 0.0], [0.0, 0.0, 0.0], [0.0, 0.0, 0.02], [-0.02, 0.01, -0.01], [0.01, 0.02, 0.01], [0.0, 0.0, 0.0], [0.0, 0.0, -0.01], [1.04, -1.18, -2.34], [0.01, -0.01, 0.0], [0.0, 0.01, 0.01], [0.0, 0.0, 0.01]]}